Calculated positions (Å), displacements from the relaxed shape (Å), forces (eV/Å, ±0.009) and work on the way back, half of force times distance (eV), a distorted molecule. Atoms in the order of the SMILES, hydrogens last

## CC(=O)NC1=C[C@@H]1B(O)O

atom x y z dx dy dz Fx Fy Fz work
C1 -1.905 0.031 0.400 0.058 0.100 -0.009 -5.788 -4.624 -7.320 0.366
C2 -2.006 0.204 -1.134 -0.057 -0.022 -0.070 3.204 1.236 1.126 0.144
O3 -2.982 0.147 -1.795 -0.042 -0.056 -0.034 -1.466 -0.242 -0.814 -0.051
N4 -0.733 0.464 -1.764 -0.010 -0.057 -0.119 1.239 -0.464 4.128 0.239
C5 0.516 0.580 -1.109 0.026 -0.017 -0.075 -4.197 -0.960 1.323 0.096
C6 1.769 0.626 -1.003 -0.003 -0.127 0.097 5.022 1.615 -3.390 0.275
C7 1.168 0.710 0.336 0.017 -0.009 0.023 -1.046 0.891 0.106 0.012
B8 1.292 -0.417 1.337 -0.036 0.138 0.143 1.169 -4.879 -8.822 0.988
O9 1.536 -1.751 0.675 -0.054 0.026 0.034 0.286 1.407 -1.002 0.006
O10 1.256 -0.529 2.555 0.062 -0.069 0.010 -0.957 3.311 6.355 0.112
H11 -2.901 -0.116 0.694 0.096 0.072 -0.018 -1.653 0.183 0.393 0.076
H12 -1.560 -0.901 0.485 -0.143 0.090 -0.123 2.361 -3.367 0.942 0.378
H13 -1.550 0.709 0.893 -0.060 -0.016 -0.089 4.576 7.168 5.037 0.419
H14 -0.677 0.709 -2.684 0.090 0.050 -0.040 -0.474 0.502 -2.918 -0.050
H15 2.679 0.964 -1.664 0.015 -0.016 -0.016 -1.707 -1.022 1.779 0.019
H16 1.094 1.655 0.823 0.069 -0.019 -0.002 -0.174 1.228 -0.090 0.018
H17 1.779 -1.747 -0.307 0.078 -0.035 0.004 -0.753 0.389 2.336 0.032
H18 1.344 -1.307 3.024 0.015 -0.002 0.045 0.358 -2.371 0.830 -0.024

Sum of the work: 3.055 eV. Energy above the relaxed shape: 3.017 eV